## Reaction thermochemistry, calculated (gas phase, 298.15 K, ±0.6 to 1.1 kcal/mol)

reaction,type,ΔH (kcal/mol),Gibbs energy of reaction (kcal/mol)
CC(C)C(Nc1nc(P(C)C)ns1)c1nncn1C(=O)O + C → CC(Nc1nc(P(C)C)ns1)c1nncn1C(=O)O + CCC,exchange of groups with methane,4.5,2.6
CC(C)C(Nc1nc(P(C)C)ns1)c1nncn1C(=O)O + CN → CNC(=O)n1cnnc1C(Nc1nc(P(C)C)ns1)C(C)C + O,condensation of the acid with methylamine,-14.1,-13.0
C#CCOP(OC)OC + [H][H] → C=CCOP(OC)OC,hydrogenation of the C#C bond to C=C,-42.9,-33.9
C#CCOP(OC)OC + C → C#CC + COP(OC)OC,exchange of groups with methane,1.2,-0.5